# Vibrations (calculated, isolated molecules, harmonic)

## C#CC[C@@H](CC(=O)N[C@@H]1[C@H](C#C)CO[C@H]1C)c1nnon1, C14H16N4O3

Vibrational wavenumbers, cm⁻¹: 10, 22, 42, 42, 51, 72, 84, 89, 95, 130, 149, 172, 198, 211, 233, 248, 266, 294, 324, 337, 358, 393, 405, 473, 491, 495, 497, 517, 550, 609, 644, 652, 653, 662, 665, 666, 686, 698, 721, 760, 777, 861, 871, 901, 906, 945, 962, 984, 995, 1020, 1048, 1054, 1057, 1070, 1101, 1105, 1111, 1122, 1150, 1156, 1164, 1187, 1229, 1240, 1268, 1279, 1291, 1309, 1318, 1320, 1338, 1345, 1361, 1388, 1395, 1403, 1413, 1421, 1471, 1476, 1488, 1500, 1504, 1521, 1544, 1594, 1736, 2172, 2180, 3004, 3039, 3042, 3046, 3052, 3064, 3077, 3079, 3096, 3106, 3125, 3131, 3147, 3458, 3462, 3590
Zero-point energy: 181.9 kcal/mol
Entropy at 298.15 K (vibrations below 60 cm^-1 counted as 60): 625.6 J/(mol K)
Rotational constants (GHz): 0.432, 0.180, 0.157

## C#CC[C@@H](CC(=O)N[C@H]1[C@@H](C#C)CO[C@@H]1C)c1nnon1, C14H16N4O3

Vibrational wavenumbers, cm⁻¹: 7, 21, 24, 46, 48, 58, 76, 97, 112, 136, 168, 184, 200, 212, 225, 240, 246, 287, 313, 342, 369, 383, 404, 447, 480, 485, 504, 528, 596, 614, 641, 646, 648, 658, 660, 666, 694, 709, 720, 736, 789, 826, 887, 890, 909, 941, 948, 971, 981, 1000, 1037, 1047, 1052, 1066, 1087, 1120, 1122, 1134, 1156, 1164, 1182, 1208, 1234, 1252, 1258, 1275, 1284, 1296, 1321, 1331, 1346, 1348, 1371, 1388, 1393, 1407, 1418, 1436, 1462, 1474, 1487, 1488, 1504, 1523, 1560, 1598, 1738, 2167, 2176, 2961, 3030, 3040, 3050, 3060, 3068, 3086, 3104, 3108, 3113, 3132, 3133, 3138, 3457, 3462, 3604
Zero-point energy: 181.9 kcal/mol
Entropy at 298.15 K (vibrations below 60 cm^-1 counted as 60): 625.4 J/(mol K)
Rotational constants (GHz): 0.472, 0.172, 0.159

## C#CC[C@@H](CC(=O)N[C@H]1[C@H](C#C)CO[C@H]1C)c1nnon1, C14H16N4O3

Vibrational wavenumbers, cm⁻¹: 12, 26, 32, 36, 47, 53, 60, 82, 106, 138, 154, 172, 187, 208, 214, 233, 238, 277, 319, 342, 359, 376, 396, 454, 515, 520, 522, 581, 596, 638, 650, 652, 657, 658, 664, 670, 694, 699, 716, 746, 796, 859, 872, 878, 904, 923, 950, 982, 993, 998, 1030, 1038, 1049, 1053, 1065, 1090, 1103, 1114, 1134, 1158, 1176, 1192, 1220, 1240, 1251, 1257, 1265, 1283, 1296, 1324, 1340, 1357, 1373, 1386, 1394, 1402, 1414, 1436, 1471, 1477, 1485, 1492, 1506, 1526, 1553, 1599, 1743, 2174, 2177, 2995, 3050, 3051, 3054, 3055, 3078, 3090, 3101, 3108, 3120, 3133, 3142, 3146, 3461, 3462, 3626
Zero-point energy: 181.8 kcal/mol
Entropy at 298.15 K (vibrations below 60 cm^-1 counted as 60): 630.2 J/(mol K)
Rotational constants (GHz): 0.572, 0.165, 0.157

## C#CC[C@@](CC)(CN)c1ccc(C)c2c1[C@@H](NN)CC2, C17H25N3

Vibrational wavenumbers, cm⁻¹: 50, 58, 69, 79, 94, 103, 114, 128, 150, 175, 179, 191, 206, 221, 234, 248, 269, 278, 282, 306, 328, 342, 368, 385, 398, 414, 433, 480, 512, 519, 554, 572, 597, 623, 634, 635, 645, 706, 745, 757, 786, 811, 827, 831, 852, 877, 892, 914, 938, 952, 962, 967, 975, 988, 1010, 1025, 1035, 1043, 1058, 1065, 1084, 1112, 1124, 1136, 1146, 1170, 1188, 1206, 1210, 1212, 1244, 1266, 1273, 1279, 1291, 1302, 1305, 1317, 1340, 1345, 1348, 1371, 1375, 1378, 1412, 1417, 1418, 1433, 1482, 1484, 1489, 1492, 1498, 1503, 1506, 1508, 1512, 1517, 1532, 1621, 1648, 1660, 1689, 2168, 3024, 3030, 3036, 3040, 3048, 3050, 3055, 3066, 3079, 3086, 3090, 3094, 3101, 3106, 3111, 3117, 3125, 3170, 3227, 3444, 3462, 3499, 3524, 3553, 3589
Zero-point energy: 248.2 kcal/mol
Entropy at 298.15 K (vibrations below 60 cm^-1 counted as 60): 612.8 J/(mol K)
Rotational constants (GHz): 0.539, 0.263, 0.224

## C#CC[C@@](CNC(C)=O)(COCC)n1nnc2c1CCC2, C15H22N4O2

Vibrational wavenumbers, cm⁻¹: 23, 25, 38, 58, 60, 65, 84, 91, 106, 108, 124, 136, 152, 188, 209, 232, 245, 249, 259, 280, 307, 328, 346, 365, 378, 438, 460, 500, 502, 527, 578, 599, 626, 643, 659, 661, 666, 694, 705, 727, 775, 825, 849, 852, 883, 905, 909, 914, 926, 980, 996, 1009, 1042, 1055, 1061, 1064, 1078, 1088, 1102, 1135, 1147, 1162, 1170, 1182, 1190, 1214, 1220, 1237, 1259, 1267, 1270, 1282, 1290, 1298, 1308, 1318, 1333, 1348, 1375, 1392, 1395, 1410, 1416, 1422, 1455, 1473, 1478, 1480, 1488, 1492, 1493, 1495, 1508, 1512, 1516, 1536, 1543, 1554, 1610, 1746, 2176, 2985, 2999, 3020, 3033, 3038, 3047, 3048, 3052, 3070, 3070, 3082, 3102, 3105, 3125, 3126, 3127, 3128, 3133, 3137, 3166, 3460, 3631
Zero-point energy: 227.3 kcal/mol
Entropy at 298.15 K (vibrations below 60 cm^-1 counted as 60): 649.5 J/(mol K)
Rotational constants (GHz): 0.411, 0.277, 0.205

## C#CC[C@@H](CN[C@@H]1CC[C@@H]2N(C)CC[C@@]21N)CS(N)(=O)=O, C14H26N4O2S

Vibrational wavenumbers, cm⁻¹: 26, 35, 47, 51, 68, 81, 102, 128, 149, 156, 181, 193, 213, 232, 255, 255, 265, 270, 290, 316, 319, 332, 343, 354, 382, 395, 419, 430, 449, 484, 493, 542, 547, 567, 581, 608, 638, 643, 644, 650, 659, 768, 774, 812, 830, 849, 854, 869, 881, 906, 920, 946, 956, 968, 978, 985, 998, 1019, 1024, 1058, 1068, 1081, 1089, 1096, 1117, 1126, 1134, 1153, 1167, 1169, 1182, 1186, 1203, 1214, 1222, 1237, 1244, 1267, 1278, 1284, 1292, 1308, 1313, 1328, 1337, 1342, 1349, 1358, 1365, 1379, 1381, 1392, 1400, 1404, 1420, 1453, 1455, 1476, 1484, 1490, 1499, 1502, 1504, 1509, 1519, 1523, 1593, 1653, 2172, 2910, 2943, 2951, 2968, 3004, 3039, 3042, 3045, 3056, 3064, 3065, 3071, 3078, 3089, 3096, 3103, 3105, 3115, 3120, 3122, 3458, 3477, 3510, 3536, 3569, 3648
Zero-point energy: 256.0 kcal/mol
Entropy at 298.15 K (vibrations below 60 cm^-1 counted as 60): 638.2 J/(mol K)
Rotational constants (GHz): 0.507, 0.157, 0.134